## Heats of reaction (computed, gas phase, 298.15 K, from a machine-learned potential, ±3 kJ/mol)

reaction                                                                                           ΔH (kJ/mol)
C=CCCOC(=S)Cc1ccc(C(F)(F)F)cc1 + O[N+](=O)[O-] ⇌ C=CCCOC(=S)Cc1ccc(C(F)(F)F)c([N+](=O)[O-])c1 + O  -94.9
C=CCCOC(=S)Cc1ccc(C(F)(F)F)cc1 + ClCl ⇌ C=CC(Cl)COC(=S)Cc1ccc(C(F)(F)F)cc1 + Cl                    -123.2
Nc1[nH]ncc1C=NO + C ⇌ C=NO + Cc1cn[nH]c1N                                                          54.6
Nc1[nH]ncc1C=NO + [H][H] ⇌ Nc1[nH]ncc1CNO                                                          -40.2
Nc1cccc(NC(=O)Cc2ccccc2)c1 + ClCl ⇌ Nc1ccc(Cl)c(NC(=O)Cc2ccccc2)c1 + Cl                            -126.5
Nc1cccc(NC(=O)Cc2ccccc2)c1 + C ⇌ CC(=O)Nc1cccc(N)c1 + Cc1ccccc1                                    15.9
CC(C)(C)c1cccc(Cl)c1 + ClCl ⇌ CC(C)(C)c1ccc(Cl)c(Cl)c1 + Cl                                        -114.3
CC(C)(C)c1cccc(Cl)c1 + ClCl ⇌ CC(C)(C)c1cc(Cl)cc(Cl)c1 + Cl                                        -121.7